# Computed conformers (isolated molecules, atoms numbered as in the SMILES, hydrogens last, ±0.1 kcal/mol)

## COC(=O)c1nnc(C(C)(C)C)[nH]1

conformer	shape	energy above the lowest (kcal/mol)
1	C1-O2-C3-O4 0°; O2-C3-C5-N6 0°; N7-C8-C9-C10 0°	0.00
2	C1-O2-C3-O4 0°; O2-C3-C5-N6 180°; N7-C8-C9-C10 0°	2.12
3	C1-O2-C3-O4 0°; O2-C3-C5-N6 180°; N7-C8-C9-C10 -158°	2.15
4	C1-O2-C3-O4 -180°; O2-C3-C5-N6 0°; N7-C8-C9-C10 5°	4.52

## COC(=O)c1nnc(C(C)C)c(S(C)(=O)=O)n1

conformer	shape	energy above the lowest (kcal/mol)
1	C1-O2-C3-O4 0°; O2-C3-C5-N6 -1°; N7-C8-C9-C10 -73°; C8-C12-S13-C14 -177°	0.00
2	C1-O2-C3-O4 0°; O2-C3-C5-N6 -180°; N7-C8-C9-C10 -73°; C8-C12-S13-C14 -178°	0.97
3	C1-O2-C3-O4 0°; O2-C3-C5-N6 157°; N7-C8-C9-C10 -77°; C8-C12-S13-C14 -177°	0.97

## COC(=O)c1nnc(C)cc1OC

conformer	shape	energy above the lowest (kcal/mol)
1	C1-O2-C3-O4 3°; O2-C3-C5-N6 54°; C10-C11-O12-C13 1°	0.00
2	C1-O2-C3-O4 3°; O2-C3-C5-N6 54°; C10-C11-O12-C13 2°	0.03
3	C1-O2-C3-O4 -2°; O2-C3-C5-N6 -47°; C10-C11-O12-C13 -85°	2.56

## COC(=O)c1nnc(Cl)c([N+](=O)[O-])n1

conformer	shape	energy above the lowest (kcal/mol)
1	C1-O2-C3-O4 0°; O2-C3-C5-N6 1°; C8-C10-N11-O12 -89°	0.00
2	C1-O2-C3-O4 0°; O2-C3-C5-N6 180°; C8-C10-N11-O12 -90°	0.37

## COC(=O)c1nnc(F)c(C(F)(F)[N+](=O)[O-])c1CNC=O

conformer	shape	energy above the lowest (kcal/mol)
1	C1-O2-C3-O4 -3°; O2-C3-C5-N6 -39°; C8-C10-C11-F12 161°; C10-C11-N14-O15 -167°; C10-C17-C18-N19 -101°; hydrogen bond N19-H···O4 2.14 Å	0.00
2	C1-O2-C3-O4 5°; O2-C3-C5-N6 -45°; C8-C10-C11-F12 -57°; C10-C11-N14-O15 52°; C10-C17-C18-N19 72°	0.77
3	C1-O2-C3-O4 -1°; O2-C3-C5-N6 43°; C8-C10-C11-F12 151°; C10-C11-N14-O15 -139°; C10-C17-C18-N19 -59°	0.85
4	C1-O2-C3-O4 3°; O2-C3-C5-N6 43°; C8-C10-C11-F12 163°; C10-C11-N14-O15 133°; C10-C17-C18-N19 95°; hydrogen bond N19-H···O4 2.20 Å	1.61

## COC(=O)c1nnc(NC(C)(C)OCC(N)=O)o1

conformer	shape	energy above the lowest (kcal/mol)
1	C1-O2-C3-O4 1°; O2-C3-C5-N6 1°; N7-C8-N9-C10 -148°; C8-N9-C10-C11 172°; N9-C10-O13-C14 -63°	0.00
2	C1-O2-C3-O4 0°; O2-C3-C5-N6 -2°; N7-C8-N9-C10 -16°; C8-N9-C10-C11 62°; N9-C10-O13-C14 -70°	1.75
3	C1-O2-C3-O4 0°; O2-C3-C5-N6 180°; N7-C8-N9-C10 -144°; C8-N9-C10-C11 169°; N9-C10-O13-C14 -64°	1.80
4	C1-O2-C3-O4 -1°; O2-C3-C5-N6 0°; N7-C8-N9-C10 -27°; C8-N9-C10-C11 167°; N9-C10-O13-C14 54°	1.94